## Computed tautomeric equilibria (gas phase, 298.15 K, from a machine-learned potential, ±0.02 eV)

tautomer A: tautomer B; ΔH (A to B) (eV); ΔG (A to B) (eV)
- O=CN1CCC(S)CC1=O: O=CN1CCC(S)C=C1O; 0.628; 0.652
- O=CN1CCC(c2ccccc2)CC1=O: O=CN1CCC(c2ccccc2)C=C1O; 0.659; 0.664
- O=CN1CCCCC1=O: O=CN1CCCC=C1O; 0.681; 0.707
- C#CC1CC(=O)N(Br)C1: C#CC1C=C(O)N(Br)C1; 0.959; 0.959
- C#CC1CC(=O)N(C#C)C1: C#CC1C=C(O)N(C#C)C1; 1.041; 1.038
- C#CC1CC(=O)N(C(C)=O)C1: C#CC1C=C(O)N(C(C)=O)C1; 0.842; 0.846
- C#CC1CC(=O)N(C(C)=O)C1: C#CC1C=C(O)N(C(=C)O)C1; 2.001; 2.019
- C#CC1CC(=O)N(C(C)=O)C1: C#CC1CC(=O)N(C(=C)O)C1; 0.737; 0.766
- C#CC1CC(=O)N(C(C)C)C1: C#CC1C=C(O)N(C(C)C)C1; 1.236; 1.240
- C#CC1CC(=O)N(C2CC2)C1: C#CC1C=C(O)N(C2CC2)C1; 1.139; 1.152
- C#CC1CC(=O)N(CC)C1: C#CC1C=C(O)N(CC)C1; 1.216; 1.227
- C#CC1CC(=O)N(Cl)C1: C#CC1C=C(O)N(Cl)C1; 0.940; 0.943
- C#CC1CC(=O)N(F)C1: C#CC1C=C(O)N(F)C1; 0.726; 0.717
- C#CC1CC(=O)N(NC(C)=O)C1: C#CC1CC(=O)N(N=C(C)O)C1; 0.139; 0.191
- C#CC1CC(=O)N(NC(C)=O)C1: C#CC1CC(=O)N(NC(=C)O)C1; 1.020; 1.067
- C#CC1CC(=O)N(NC(C)=O)C1: C#CC1C=C(O)N(N=C(C)O)C1; 1.277; 1.310
- C#CC1CC(=O)N(NC(C)=O)C1: C#CC1C=C(O)N(NC(=C)O)C1; 1.973; 2.016